**Geometry and vibrations of CCC[C@@H]1C[C@H](C#N)CN1, C8H14N2 (computed, isolated molecules, Å, at the energy minimum)**

Frequencies (harmonic, cm-1): 30, 74, 90, 131, 170, 228, 247, 269, 307, 373, 464, 486, 554, 600, 691, 751, 798, 845, 867, 900, 922, 966, 982, 1019, 1052, 1062, 1092, 1111, 1122, 1170, 1174, 1218, 1242, 1254, 1272, 1303, 1305, 1326, 1335, 1368, 1382, 1399, 1419, 1419, 1452, 1491, 1498, 1503, 1508, 1517, 1522, 2290, 2918, 2972, 3018, 3027, 3036, 3055, 3072, 3077, 3091, 3110, 3114, 3117, 3133, 3540
Zero-point energy: 134.2 kcal/mol
Entropy at 298.15 K (vibrations below 60 cm^-1 counted as 60): 422.6 J/(mol K)
Rotational constants (GHz): 2.763, 0.636, 0.574

24
CCC[C@@H]1C[C@H](C#N)CN1 C8H14N2
H 2.045 0.775 0.801
H 1.816 -0.648 1.794
C -1.784 -1.204 -1.585
H -0.597 -0.003 2.111
N -1.718 -0.515 -0.306
H 1.192 0.793 3.739
C -0.012 0.348 1.255
H 0.407 1.010 -1.263
C -0.304 -0.536 0.060
C 0.355 -0.078 -1.244
H 1.376 2.231 2.741
H 2.782 1.241 3.125
H -0.360 1.358 1.028
H -2.739 -1.042 -2.079
N -1.371 1.370 -3.923
C 1.721 1.207 2.881
H -2.300 -0.953 0.395
C 1.463 0.374 1.634
H -1.609 -2.284 -1.497
H -0.122 -1.332 -2.988
C -0.601 -0.584 -2.359
H 1.361 -0.472 -1.368
C -1.034 0.506 -3.232
H 0.034 -1.563 0.281